Torsional profiles (calculated, gas phase, the rest relaxed at each angle, atoms numbered as in the SMILES, hydrogens last, ±0.4 kJ/mol)

**Oc1ccc[nH]1**

H7-O1-C2-C3 angle (degrees)  torsional energy (kJ/mol)
-120                         8
-60                          3
0                            0
60                           3
120                          8
180                          14

**C[P@@H]C1CC1**

C1-P2-C3-C4 angle (degrees)  torsional energy (kJ/mol)
-120                         3
-60                          8
0                            12
60                           11
120                          6
180                          14

**FC(F)(F)CB[SiH3]**

F1-C2-C5-B6 angle (degrees)  torsional energy (kJ/mol)
-120                         15
-60                          0
0                            15
60                           0
120                          15
180                          0

**C[P@@H]CO**

C1-P2-C3-O4 angle (degrees)  torsional energy (kJ/mol)
-120                         8
-60                          3
0                            16
60                           0
120                          14
180                          6